## Geometry (computed, gas phase, Å, at the energy minimum)

27
C11H15N
H -2.231 1.199 2.585
H 0.936 -1.557 -3.994
N -1.348 0.768 2.346
H 0.284 0.649 -4.912
H 1.159 0.994 0.878
H -0.704 0.106 4.246
H 0.227 -2.046 2.784
C 0.168 -0.985 2.547
C 0.810 -0.711 -3.333
C 0.295 1.611 -2.992
H 0.016 2.579 -3.384
C -0.106 -0.729 1.044
C 0.867 0.216 -1.094
C 1.018 -0.863 -1.968
H 0.390 2.300 -0.960
C 0.505 1.453 -1.625
C 0.445 0.529 -3.850
H -1.811 -1.012 3.426
H 1.307 -1.829 -1.573
C -1.402 0.093 1.052
C 1.054 0.025 0.385
H 1.977 -0.531 0.567
H -1.454 0.811 0.234
H -0.260 -1.665 0.508
H -2.267 -0.580 0.972
C -0.988 -0.299 3.276
H 1.114 -0.525 2.833
SMILES: c1ccc(C[C@H]2CCNC2)cc1

20
C9H8N2S
H -2.305 -1.278 3.342
H 1.871 -0.732 2.554
H 0.871 2.760 -1.880
C -1.511 -0.959 2.683
C 0.839 -0.649 2.241
C 0.276 1.289 -3.465
C 0.790 1.751 -2.241
H -0.132 1.857 -4.283
C 0.535 -0.141 0.978
C -0.183 -1.051 3.090
N 0.889 -0.427 -2.403
C -1.807 -0.455 1.423
H -1.033 0.360 -0.408
H 1.044 -1.402 -2.220
H 0.060 -1.444 4.067
H -2.835 -0.378 1.098
C 1.177 0.607 -1.572
N 0.333 -0.039 -3.556
C -0.792 -0.041 0.567
S 1.914 0.372 -0.015
SMILES: c1ccc(Sc2ccn[nH]2)cc1

20
C6H10O3S
H -2.217 -1.976 0.488
H 2.706 0.684 -0.084
O -0.048 2.424 1.211
C -1.608 -1.470 -0.260
H -1.689 1.294 1.332
O 1.126 2.802 -0.946
H 2.708 1.890 1.233
C -0.992 -0.238 0.396
H -0.950 1.102 -1.297
S 0.704 1.912 0.092
H 1.023 -3.755 -1.579
O -2.057 0.480 0.965
H 1.842 0.347 1.456
C -0.241 0.599 -0.636
H -2.278 -1.146 -1.058
H -0.293 -0.577 1.171
C 2.137 1.108 0.739
C 0.276 -3.101 -1.204
C -0.594 -2.380 -0.784
H 0.445 0.000 -1.234
SMILES: C#CC[C@H](O)CS(C)(=O)=O

21
C9H11N
H -0.666 0.206 0.726
H 0.795 1.894 1.576
H -0.630 -1.326 -1.976
C -2.862 0.892 -0.662
H 3.755 -0.060 -0.528
C -1.108 -0.901 -1.104
C -0.204 -0.251 -0.142
H -2.837 -0.334 -2.398
H 4.082 0.893 1.023
H 1.565 -0.659 -1.184
C 3.370 0.424 0.359
C -2.352 -1.588 -0.624
C 1.125 -0.200 -0.304
H 0.971 0.395 2.475
H -2.674 -2.483 -1.131
H -2.555 -1.552 0.436
C 1.503 1.109 1.846
C 2.055 0.441 0.622
N -3.155 1.838 -0.063
C -2.478 -0.292 -1.382
H 2.303 1.553 2.433
SMILES: C=C(C)/C=C/[C@H]1C[C@H]1C#N

21
C9H11N
H -1.264 -3.041 0.556
C -1.439 3.037 0.696
H -1.338 1.178 -1.088
H -0.929 -3.538 -1.092
N -2.414 3.542 0.329
H 1.930 2.496 0.626
H 2.145 -2.504 0.133
C 1.536 -1.694 -0.246
C -0.467 -3.163 -0.177
H -1.364 -1.087 -1.715
C -0.227 2.394 1.127
H 2.032 -0.766 -0.493
C -0.641 0.507 -0.599
C 0.221 -1.854 -0.440
C 0.952 2.374 0.188
H 0.807 2.837 -0.776
H 0.687 0.396 1.117
C -0.637 -0.781 -0.970
C 0.204 1.098 0.454
H -0.028 2.482 2.183
H 0.233 -3.911 0.187
SMILES: C=C(C)/C=C\[C@H]1C[C@H]1C#N

20
C5H13NS
H -1.631 0.624 1.044
H -0.472 -2.244 -1.110
H 1.259 1.360 0.404
H 1.749 -1.453 -1.939
H 1.040 -1.064 0.405
H -0.761 2.039 1.609
S -1.785 -0.531 -1.998
C -0.640 0.988 1.324
H -2.258 0.488 -1.274
N -0.155 0.144 2.416
H -0.105 1.532 -0.677
C 0.299 0.913 0.129
C 0.562 -0.496 -0.397
C -0.722 -1.259 -0.715
H -0.784 0.191 3.206
H 0.741 0.485 2.741
H -1.314 -1.416 0.184
H 2.431 0.057 -1.334
C 1.501 -0.449 -1.594
H 1.043 0.090 -2.423
SMILES: C[C@H](CS)CCN